Computed electron affinities of radicals (isolated molecules, 298.15 K, ±0.02 eV)

radical: anion | electron affinity (eV)
CS[CH]C(=O)OCBr: CS[CH-]C(=O)OCBr | 2.246
[O]N=Cc1cnon1: [O-]N=Cc1cnon1 | 2.502
[C]#CC1CCCC1SC: [C-]#CC1CCCC1SC | 3.092